Computed heats of reaction (gas phase, 298.15 K, ±3 kJ/mol):

reaction: type; reaction enthalpy (kJ/mol); ΔG (kJ/mol)
FC(F)(F)c1cnc2sncc2c1 + C → Cc1cnc2sncc2c1 + FC(F)F: exchange of groups with methane; 14; 4
FC(F)(F)c1cnc2sncc2c1 + ClCl → FC(F)(F)c1cc2cnsc2nc1Cl + Cl: chlorination of the aromatic ring; -114; -111
FC(F)(F)c1cnc2sncc2c1 + O[N+](=O)[O-] → O=[N+]([O-])c1c(C(F)(F)F)cnc2sncc12 + O: nitration of the aromatic ring with nitric acid; -77; -71
FC(F)(F)c1cnc2sncc2c1 + ClCl → FC(F)(F)c1cnc2snc(Cl)c2c1 + Cl: chlorination of the aromatic ring; -122; -120
O=C(O)CCSSC[SiH3] + C → CC(=O)O + CCSSC[SiH3]: exchange of groups with methane; 10; -4
O=C(O)CCSSC[SiH3] + CN → CNC(=O)CCSSC[SiH3] + O: condensation of the acid with methylamine; -34; -27
O=C(O)CCSSC[SiH3] + CO → COC(=O)CCSSC[SiH3] + O: esterification with methanol; -22; -16
O=C(O)CCSSC[SiH3] + ClCl → O=C(O)CC(Cl)SSC[SiH3] + Cl: chlorination of a saturated carbon; -115; -113
C#CCCC(C)S(C)(=O)=O + ClCl → C#CCCC(CCl)S(C)(=O)=O + Cl: chlorination of a saturated carbon; -110; -106
C#CCCC(C)S(C)(=O)=O + C → C#CCCC + CCS(C)(=O)=O: exchange of groups with methane; 17; 6
C#CCCC(C)S(C)(=O)=O + [H][H] → C=CCCC(C)S(C)(=O)=O: hydrogenation of the C#C bond to C=C; -168; -131
C#CCCC(C)S(C)(=O)=O + ClCl → C#CCCC(C)(Cl)S(C)(=O)=O + Cl: chlorination of a saturated carbon; -115; -112
O=C1NC(c2ccc(Cl)cc2)C1CO + O[N+](=O)[O-] → O=C1NC(c2ccc(Cl)c([N+](=O)[O-])c2)C1CO + O: nitration of the aromatic ring with nitric acid; -91; -85
O=C1NC(c2ccc(Cl)cc2)C1CO + O[N+](=O)[O-] → O=C1NC(c2ccc(Cl)cc2[N+](=O)[O-])C1CO + O: nitration of the aromatic ring with nitric acid; -106; -96
O=C1NC(c2ccc(Cl)cc2)C1CO + ClCl → O=C1NC(c2ccc(Cl)cc2Cl)C1CO + Cl: chlorination of the aromatic ring; -116; -114
O=C1NC(c2ccc(Cl)cc2)C1CO → C=C1C(=O)NC1c1ccc(Cl)cc1 + O: loss of water; 52; 4
C=CC1CCC(N)CC1 + ClCl → C=CC1CCC(N)(Cl)CC1 + Cl: chlorination of a saturated carbon; -152; -147
C=CC1CCC(N)CC1 + C → C=C + CC1CCC(N)CC1: exchange of groups with methane; 20; 17
C=CC1CCC(N)CC1 + Cl → CC(Cl)C1CCC(N)CC1: addition of hydrogen chloride to the C=C bond; -73; -26
CC(=O)Nc1cccc2cc(O)[nH]c12 + ClCl → CC(=O)Nc1ccc(Cl)c2cc(O)[nH]c12 + Cl: chlorination of the aromatic ring; -126; -124
CC(=O)Nc1cccc2cc(O)[nH]c12 + O → CC(=O)O + Nc1cccc2cc(O)[nH]c12: hydrolysis of the C(=O)-N bond; 22; 14
CC(=O)Nc1cccc2cc(O)[nH]c12 + ClCl → O=C(CCl)Nc1cccc2cc(O)[nH]c12 + Cl: chlorination of a saturated carbon; -112; -107
CC(=O)Nc1cccc2cc(O)[nH]c12 + C → CC + O=CNc1cccc2cc(O)[nH]c12: exchange of groups with methane; 37; 36
CS(=O)(=O)c1ccc2ccc(C#N)nc2c1 + O → CS(=O)(=O)c1ccc2ccc(C(N)=O)nc2c1: addition of water to the C≡N bond; -107; -59
CS(=O)(=O)c1ccc2ccc(C#N)nc2c1 + C → C#N + Cc1ccc2ccc(S(C)(=O)=O)cc2n1: exchange of groups with methane; 11; 7
CS(=O)(=O)c1ccc2ccc(C#N)nc2c1 + ClCl → N#Cc1ccc2ccc(S(=O)(=O)CCl)cc2n1 + Cl: chlorination of a saturated carbon; -96; -93
CS(=O)(=O)c1ccc2ccc(C#N)nc2c1 + O[N+](=O)[O-] → CS(=O)(=O)c1ccc2ccc(C#N)nc2c1[N+](=O)[O-] + O: nitration of the aromatic ring with nitric acid; -79; -71
CC(CC(C)(C)C)OC(=O)Cc1ccccc1 + ClCl → CC(CC(C)(C)C)OC(=O)C(Cl)c1ccccc1 + Cl: chlorination of a saturated carbon; -108; -105
CC(CC(C)(C)C)OC(=O)Cc1ccccc1 + C → CC + CC(C)CC(C)OC(=O)Cc1ccccc1: exchange of groups with methane; 11; 6
CC(CC(C)(C)C)OC(=O)Cc1ccccc1 + C → CC(C)(C)C + CC(C)OC(=O)Cc1ccccc1: exchange of groups with methane; 3; -3
CC(CC(C)(C)C)OC(=O)Cc1ccccc1 + ClCl → CC(CC(C)(C)C)OC(=O)Cc1cccc(Cl)c1 + Cl: chlorination of the aromatic ring; -121; -119